## Computed electron affinities of radicals (gas phase, 298.15 K, ±0.02 eV)

{"radical": "C1CC2CSCCC2[N]1", "anion": "C1CC2CSCCC2[N-]1", "electron_affinity_ev": 0.987}